Distorted molecules, computed positions (Å) and forces (kcal/mol/Å, ±0.2). Atoms in the order of the SMILES, hydrogens last

COC[SiH2]C(C)=O:

Energy above the relaxed shape: 5.5 kcal/mol

atom  x (Å)   y (Å)   z (Å)   Fx (kcal/mol/Å)  Fy (kcal/mol/Å)  Fz (kcal/mol/Å)
C1    0.322   1.839   1.994   -3.1             28.0             -33.6
O2    -0.050  0.776   1.182   -6.7             -28.0            -13.1
C3    1.001   -0.187  0.993   11.0             52.2             -27.8
Si4   0.362   -1.493  -0.144  -25.7            -11.3            18.6
C5    -0.103  -0.602  -1.746  -42.1            -0.8             -16.4
C6    -1.591  -0.503  -2.204  19.5             13.1             17.7
O7    0.775   -0.077  -2.389  13.9             5.6              -4.3
H8    -0.568  2.469   2.098   7.2              -1.3             1.6
H9    1.126   2.416   1.489   -6.7             -2.5             10.4
H10   0.644   1.503   2.938   11.6             -8.2             30.8
H11   1.877   0.348   0.496   -17.8            -14.9            9.6
H12   1.352   -0.515  1.934   9.6              -15.3            27.1
H13   1.401   -2.444  -0.431  12.0             -11.4            -4.2
H14   -0.820  -2.195  0.527   13.6             8.5              -11.4
H15   -2.017  -1.498  -2.340  0.1              1.7              -1.1
H16   -1.675  0.125   -3.102  1.9              -8.6             5.3
H17   -2.122  -0.008  -1.367  1.6              -6.9             -9.3

CC1(Cl)OCCO1:

Energy above the relaxed shape: 23.1 kcal/mol

atom  x (Å)   y (Å)   z (Å)   Fx (kcal/mol/Å)  Fy (kcal/mol/Å)  Fz (kcal/mol/Å)
C1    -0.697  -1.843  0.218   -18.4            -149.7           -29.8
C2    -0.035  -0.648  -0.091  57.9             61.1             7.2
Cl3   1.606   -1.027  -1.060  -13.4            -1.2             8.2
O4    0.394   0.036   1.085   -9.1             -47.8            -26.3
C5    0.702   1.322   0.683   -93.1            49.1             30.5
C6    -0.095  1.517   -0.648  -60.8            -15.9            56.8
O7    -0.744  0.203   -0.857  19.5             28.6             4.4
H8    -1.665  -1.730  0.677   -1.5             9.8              11.5
H9    -0.941  -2.474  -0.763  13.7             37.6             40.9
H10   -0.035  -2.598  0.780   -23.6            35.4             -11.6
H11   0.174   1.966   1.516   40.4             -15.8            -36.7
H12   1.719   1.492   0.517   37.3             5.9              3.6
H13   0.588   1.742   -1.381  23.4             11.2             -50.1
H14   -0.973  2.206   -0.538  27.7             -8.6             -8.6

FC(F)(F)[C@H]1CCCO1:

Energy above the relaxed shape: 27.4 kcal/mol

atom  x (Å)   y (Å)   z (Å)   Fx (kcal/mol/Å)  Fy (kcal/mol/Å)  Fz (kcal/mol/Å)
F1    -1.743  -1.142  -1.862  -7.1             13.0             2.2
C2    -1.324  0.077   -1.462  65.5             -20.1            -18.6
F3    -0.245  0.388   -2.262  -8.9             -8.9             8.1
F4    -2.186  0.983   -1.706  -47.8            25.8             -8.0
C5    -0.888  0.029   -0.029  -62.0            -14.5            10.2
C6    0.097   -1.033  0.200   89.7             -42.1            20.3
C7    1.194   -0.280  1.095   -23.2            -109.7           58.8
C8    1.018   1.027   0.695   2.1              176.0            -91.1
O9    -0.429  1.245   0.430   44.8             2.9              9.1
H10   -1.800  -0.179  0.551   -1.1             -3.1             -6.3
H11   -0.177  -1.955  0.737   -12.9            14.2             -6.9
H12   0.676   -1.398  -0.685  -20.6            13.1             6.8
H13   2.195   -0.681  0.972   -1.0             -0.1             -2.9
H14   0.910   -0.404  2.209   9.4              3.5              -38.0
H15   1.579   1.385   -0.359  -27.3            -32.4            58.3
H16   1.262   1.865   1.377   0.5              -17.8            -2.2

FC(F)/C=C\COC(F)(F)F:

Energy above the relaxed shape: 71.0 kcal/mol

atom  x (Å)   y (Å)   z (Å)   Fx (kcal/mol/Å)  Fy (kcal/mol/Å)  Fz (kcal/mol/Å)
F1    1.604   -0.210  -3.039  -1.3             5.4              13.7
C2    1.228   0.697   -2.116  -48.1            8.1              78.6
F3    1.653   1.893   -2.440  25.5             46.0             -38.8
C4    1.824   0.545   -0.650  -124.3           -88.2            -59.8
C5    1.167   -0.236  0.260   64.6             77.9             73.0
C6    -0.235  -0.464  0.444   -66.0            -76.7            -105.1
O7    -0.935  0.019   1.571   239.9            101.5            -27.1
C8    -2.011  -0.310  1.861   -275.8           -157.2           -56.9
F9    -2.263  -1.662  1.989   36.0             -14.8            13.7
F10   -2.989  -0.200  0.705   34.1             32.6             26.9
F11   -2.584  0.179   2.862   -9.3             57.7             52.9
H12   0.084   0.841   -2.043  36.3             -24.6            -12.7
H13   2.803   0.711   -0.617  88.6             18.9             11.1
H14   1.678   -0.240  1.243   4.8              -12.7            -12.9
H15   -0.689  -0.088  -0.526  -8.9             -6.6             36.5
H16   -0.428  -1.593  0.394   4.0              32.9             6.7

C#CCC=C=C[C@H]1CO1:

Energy above the relaxed shape: 16.2 kcal/mol

atom  x (Å)   y (Å)   z (Å)   Fx (kcal/mol/Å)  Fy (kcal/mol/Å)  Fz (kcal/mol/Å)
C1    -2.556  1.894   -2.722  -137.2           256.4            -78.1
C2    -2.051  0.950   -2.436  162.0            -304.3           93.3
C3    -1.353  -0.377  -2.008  -20.1            39.9             -11.8
C4    -1.363  -0.557  -0.508  -2.6             3.2              -3.5
C5    -0.281  -0.762  0.194   0.9              0.0              0.6
C6    0.811   -0.947  0.893   -0.5             0.5              -0.4
C7    1.582   0.170   1.480   -0.1             -0.7             0.3
C8    2.373   -0.028  2.695   0.1              0.4              0.1
O9    3.008   0.036   1.419   0.0              0.1              -0.1
H10   -3.039  2.797   -3.003  0.7              -1.2             0.6
H11   -0.326  -0.389  -2.371  -2.2             3.1              -0.6
H12   -1.873  -1.214  -2.477  -1.8             3.4              -0.7
H13   -2.326  -0.514  -0.013  0.5              -0.4             0.3
H14   1.190   -1.947  1.065   0.3              -0.5             0.0
H15   1.216   1.164   1.258   -0.1             0.4              -0.2
H16   2.565   0.814   3.348   0.0              -0.1             -0.1
H17   2.382   -1.006  3.161   0.0              -0.2             0.0

CC[C@H]1C[C@@H]1CF:

Energy above the relaxed shape: 5.6 kcal/mol

atom  x (Å)   y (Å)   z (Å)   Fx (kcal/mol/Å)  Fy (kcal/mol/Å)  Fz (kcal/mol/Å)
C1    1.603   0.414   1.711   -22.6            10.8             -31.3
C2    1.049   1.122   0.424   -9.1             9.5              31.3
C3    -0.321  0.597   0.050   52.7             -4.4             -61.4
C4    -0.766  0.642   -1.419  19.1             20.3             -6.8
C5    -0.344  -0.630  -0.810  -31.0            -38.1            12.1
C6    -1.425  -1.658  -0.531  7.1              2.8              21.7
F7    -1.832  -2.338  -1.656  2.5              -1.7             -11.0
H8    2.567   0.801   1.972   12.6             2.3              3.8
H9    0.916   0.580   2.536   -0.7             0.4              2.5
H10   1.652   -0.647  1.517   4.4              -8.3             2.3
H11   0.955   2.201   0.659   4.5              -9.5             -6.7
H12   1.722   1.008   -0.422  2.9              -0.4             0.3
H13   -1.071  0.720   0.729   -42.8            4.3              42.1
H14   -0.044  1.060   -2.142  -14.9            -0.5             11.4
H15   -1.815  0.794   -1.643  4.2              -0.8             0.8
H16   0.587   -1.069  -1.103  10.4             1.0              -2.3
H17   -2.309  -1.166  -0.125  -0.4             2.8              0.0
H18   -1.110  -2.422  0.208   1.1              9.2              -8.7

CC#C[C@H](O)/C=C\C1CC1:

Energy above the relaxed shape: 6.8 kcal/mol

atom  x (Å)   y (Å)   z (Å)   Fx (kcal/mol/Å)  Fy (kcal/mol/Å)  Fz (kcal/mol/Å)
C1    1.121   3.730   -2.146  -6.3             23.3             13.0
C2    1.212   2.515   -1.396  -1.4             -6.6             1.4
C3    1.290   1.490   -0.778  -0.2             -14.8            10.2
C4    1.363   0.227   -0.033  -3.1             -5.7             10.2
O5    2.706   -0.252  0.058   5.9              4.7              -2.8
C6    0.506   -0.838  -0.675  -40.4            -3.6             32.6
C7    -0.544  -1.466  -0.039  45.7             -8.6             -74.0
C8    -0.977  -1.343  1.308   -44.8            -13.7            31.6
C9    -2.502  -1.448  1.528   18.5             -0.9             34.2
C10   -1.592  -2.583  2.015   0.7              37.7             -11.8
H11   0.499   4.472   -1.643  0.7              -2.2             3.0
H12   0.691   3.591   -3.103  -8.4             -7.3             -23.6
H13   2.087   4.171   -2.267  14.9             6.4              -3.3
H14   1.046   0.415   1.020   5.2              -4.7             -18.1
H15   3.098   -0.171  -0.820  -2.4             -0.6             5.9
H16   0.714   -1.033  -1.716  -0.8             -3.0             -1.4
H17   -1.072  -2.230  -0.664  7.6              15.9             14.8
H18   -0.477  -0.655  1.957   4.3              4.6              3.9
H19   -2.924  -0.792  2.322   6.2              -14.1            -20.9
H20   -3.123  -1.657  0.670   0.8              3.3              0.3
H21   -1.606  -3.481  1.416   1.9              -3.4             6.4
H22   -1.377  -2.631  3.084   -4.6             -6.5             -11.4

C=C(C)/C=C/[C@H]1C[C@@H]1F:

Energy above the relaxed shape: 37.6 kcal/mol

atom  x (Å)   y (Å)   z (Å)   Fx (kcal/mol/Å)  Fy (kcal/mol/Å)  Fz (kcal/mol/Å)
C1    -2.984  -0.534  0.278   63.9             -55.2            1.0
C2    -1.694  -0.973  0.218   24.8             5.2              36.0
C3    -1.183  -2.393  0.790   -70.2            106.2            81.5
C4    -0.589  0.003   -0.140  -134.8           -4.1             -22.2
C5    0.632   -0.338  -0.202  143.1            24.8             -32.6
C6    1.755   0.667   -0.756  -49.2            -78.8            67.6
C7    1.464   2.061   -0.856  20.5             106.4            -83.0
C8    2.295   1.636   0.282   1.2              -6.7             -39.9
F9    3.630   1.876   0.185   4.2              4.9              12.7
H10   -3.249  0.375   -0.135  -14.5            39.4             -10.6
H11   -3.678  -1.239  0.635   -27.3            -9.1             5.3
H12   -0.645  -2.837  0.077   43.9             -50.6            -58.3
H13   -2.073  -2.899  1.178   6.9              -9.3             -14.0
H14   -0.577  -2.187  1.727   -8.1             -4.3             -29.6
H15   -0.975  0.926   -0.621  11.7             -8.7             14.6
H16   1.042   -1.285  0.110   -4.3             -2.9             3.2
H17   2.521   0.191   -1.327  5.3              1.2              -12.3
H18   2.005   2.661   -1.770  -26.8            -35.8            57.1
H19   0.515   2.566   -0.650  3.3              -17.6            -1.2
H20   1.814   1.748   1.216   6.2              -4.8             24.7